Distorted molecules: calculated positions (Å), relaxed positions (Å), forces (eV/Å, ±0.009) and work on the way back, half of force times distance (eV); atoms in the order of the SMILES, hydrogens last

**O=C1N[C@H](CF)[C@@H]1OC(F)(F)F**

Positions:
O1 -1.020 -2.748 -0.942
C2 -0.388 -1.742 -0.511
N3 0.661 -1.856 0.414
C4 0.902 -0.359 0.391
C5 0.461 0.407 1.716
F6 1.227 -0.136 2.659
C7 -0.071 -0.370 -0.791
O8 -1.133 0.345 -0.743
C9 -1.012 1.458 -1.198
F10 -2.195 2.310 -0.988
F11 -0.997 1.540 -2.440
F12 -0.082 2.478 -0.799
H13 0.995 -2.563 1.237
H14 2.054 -0.283 0.255
H15 0.575 1.402 1.537
H16 -0.484 0.089 1.947
H17 0.395 -0.294 -1.533

Relaxed positions:
O1 -1.047 -2.681 -0.906
C2 -0.304 -1.851 -0.470
N3 0.665 -1.848 0.495
C4 0.938 -0.412 0.453
C5 0.476 0.333 1.677
F6 1.251 -0.089 2.748
C7 -0.024 -0.359 -0.766
O8 -1.174 0.457 -0.647
C9 -1.089 1.651 -1.260
F10 -2.196 2.318 -1.017
F11 -0.935 1.537 -2.579
F12 -0.048 2.369 -0.813
H13 0.991 -2.568 1.118
H14 1.976 -0.172 0.227
H15 0.612 1.407 1.559
H16 -0.564 0.111 1.905
H17 0.475 -0.204 -1.720

Forces:
O1 0.830 4.179 0.660
C2 0.337 -9.057 0.890
N3 0.299 0.147 2.640
C4 1.893 -1.092 2.054
C5 1.161 -3.621 -3.407
F6 1.669 -0.026 1.799
C7 -1.146 -3.097 9.590
O8 -4.738 -0.488 3.838
C9 -3.844 12.716 -0.731
F10 0.864 -2.374 1.283
F11 1.624 -1.084 -5.035
F12 0.214 -3.144 0.638
H13 -1.460 2.126 -2.997
H14 -2.071 0.795 -0.231
H15 0.435 2.908 0.218
H16 -2.771 -0.112 0.309
H17 6.707 1.224 -11.518

Work:
O1 0.141
C2 0.526
N3 0.108
C4 0.127
C5 0.209
F6 0.099
C7 0.076
O8 0.254
C9 1.398
F10 -0.029
F11 0.402
F12 0.171
H13 0.176
H14 0.128
H15 0.018
H16 0.103
H17 1.400

Sum of the work: 5.307 eV. Energy above the relaxed shape: 5.020 eV

**CC(C)CN(C=O)Cc1ccc(Cl)cc1**

Positions:
C1 2.715 1.408 1.248
C2 1.479 0.627 0.821
C3 0.476 0.521 1.960
C4 1.912 -0.753 0.330
N5 0.837 -1.600 -0.146
C6 0.447 -2.697 0.546
O7 -0.462 -3.440 0.224
C8 0.185 -1.298 -1.413
C9 -0.986 -0.354 -1.295
C10 -2.119 -0.731 -0.570
C11 -3.196 0.134 -0.440
C12 -3.141 1.385 -1.045
Cl13 -4.480 2.470 -0.879
C14 -2.035 1.775 -1.784
C15 -0.962 0.897 -1.903
H16 3.209 0.913 2.087
H17 3.350 1.482 0.533
H18 2.447 2.414 1.568
H19 1.006 1.155 -0.011
H20 -0.425 -0.008 1.652
H21 0.180 1.512 2.304
H22 0.914 -0.011 2.808
H23 2.648 -0.642 -0.472
H24 2.406 -1.280 1.151
H25 1.049 -2.858 1.451
H26 -0.149 -2.248 -1.828
H27 0.937 -0.871 -2.080
H28 -2.151 -1.710 -0.110
H29 -4.073 -0.152 0.121
H30 -2.013 2.748 -2.253
H31 -0.093 1.198 -2.475

Relaxed positions:
C1 2.715 1.408 1.248
C2 1.479 0.627 0.821
C3 0.476 0.521 1.960
C4 1.912 -0.753 0.330
N5 0.837 -1.600 -0.146
C6 0.447 -2.697 0.546
O7 -0.462 -3.440 0.224
C8 0.185 -1.298 -1.413
C9 -0.986 -0.354 -1.295
C10 -2.119 -0.731 -0.570
C11 -3.196 0.134 -0.440
C12 -3.141 1.385 -1.045
Cl13 -4.480 2.470 -0.879
C14 -2.035 1.775 -1.784
C15 -0.962 0.897 -1.903
H16 3.209 0.913 2.087
H17 3.437 1.493 0.436
H18 2.447 2.414 1.568
H19 1.006 1.155 -0.011
H20 -0.425 -0.008 1.652
H21 0.180 1.512 2.304
H22 0.914 -0.011 2.808
H23 2.648 -0.642 -0.472
H24 2.406 -1.280 1.151
H25 1.049 -2.858 1.451
H26 -0.149 -2.248 -1.828
H27 0.937 -0.871 -2.080
H28 -2.151 -1.710 -0.110
H29 -4.073 -0.152 0.121
H30 -2.013 2.748 -2.253
H31 -0.093 1.198 -2.475

Forces:
C1 -3.985 -0.464 4.567
C2 -0.059 0.020 0.123
C3 -0.038 0.009 -0.023
C4 0.027 -0.012 0.004
N5 -0.008 -0.015 -0.004
C6 -0.018 0.000 -0.016
O7 0.017 0.012 0.004
C8 0.026 0.006 -0.017
C9 -0.040 -0.010 0.017
C10 0.035 0.003 -0.021
C11 -0.013 0.038 0.002
C12 -0.017 -0.030 0.003
Cl13 0.003 -0.001 -0.002
C14 0.017 0.003 0.003
C15 0.020 -0.003 -0.006
H16 -0.074 0.004 0.067
H17 4.211 0.485 -4.789
H18 -0.068 -0.022 0.081
H19 -0.009 0.007 -0.011
H20 -0.013 -0.009 0.009
H21 0.011 -0.019 -0.007
H22 0.007 -0.001 -0.003
H23 0.003 -0.005 0.005
H24 -0.008 0.012 -0.015
H25 0.000 -0.001 0.007
H26 0.001 0.008 0.006
H27 -0.015 -0.012 0.010
H28 0.001 -0.002 0.001
H29 -0.001 -0.002 0.002
H30 -0.006 0.003 -0.002
H31 -0.010 0.001 0.003

Work:
C1 0.000
C2 0.000
C3 0.000
C4 0.000
N5 0.000
C6 0.000
O7 0.000
C8 0.000
C9 0.000
C10 0.000
C11 0.000
C12 0.000
Cl13 0.000
C14 0.000
C15 0.000
H16 0.000
H17 0.418
H18 0.000
H19 0.000
H20 0.000
H21 0.000
H22 0.000
H23 0.000
H24 0.000
H25 0.000
H26 0.000
H27 0.000
H28 0.000
H29 0.000
H30 0.000
H31 0.000

Sum of the work: 0.418 eV. Energy above the relaxed shape: 0.369 eV